## Bonds broken and formed (calculated, isolated molecules, 298.15 K, bond dissociation enthalpies in kJ/mol, ±3 kJ/mol)

CC(C)c1ccc2ccc(C(N)=O)cc2n1 + F → NF + CC(C)c1ccc2ccc(C=O)cc2n1; broken N-C in CC(C)c1ccc2ccc(C(N)=O)cc2n1 411.5, F-H in F 570.3; formed N-F in NF 291.8, C-H in CC(C)c1ccc2ccc(C=O)cc2n1 382.2; ΔH 981.8 - 674.0 = 307.8 kJ/mol